Bond dissociation enthalpies, computed (gas phase, 298.15 K, some bonds left out, from a machine-learned potential, ±0.5 kcal/mol):

CC(=O)c1csc(C(F)(F)F)n1:

bond: radicals formed | bond dissociation enthalpy (kcal/mol)
C-C: methyl radical, [CH3] + O=[C]c1csc(C(F)(F)F)n1 | 89.0
C-C: acetyl radical, C[C]=O + FC(F)(F)c1n[c]cs1 | 100.6
C-C: CC(=O)c1cs[c]n1 + F[C](F)F | 104.6
C-F: CC(=O)c1csc([C](F)F)n1 + fluorine atom, [F] | 116.3
C-H: [CH2]C(=O)c1csc(C(F)(F)F)n1 + hydrogen atom, [H] | 95.6
C-H: CC(=O)c1[c]sc(C(F)(F)F)n1 + hydrogen atom, [H] | 120.0

C=CCSCNC(C)=O:

C-C: vinyl radical, [CH]=C + [CH2]SCNC(C)=O | 95.2
C-S: allyl radical, [CH2]C=C + CC(=O)NC[S] | 62.2
C-S: C=CC[S] + [CH2]NC(C)=O | 70.1
C-N: [CH2]SCC=C + CC([NH])=O | 89.9
C-N: C=CCSC[NH] + acetyl radical, C[C]=O | 96.6
C-C: C=CCSCN[C]=O + methyl radical, [CH3] | 88.4
C-H: [CH]=CCSCNC(C)=O + hydrogen atom, [H] | 111.3
C-H: C=[C]CSCNC(C)=O + hydrogen atom, [H] | 109.0
C-H: C=C[CH]SCNC(C)=O + hydrogen atom, [H] | 83.1
C-H: C=CCS[CH]NC(C)=O + hydrogen atom, [H] | 92.4
N-H: C=CCSC[N]C(C)=O + hydrogen atom, [H] | 107.1
C-H: [CH2]C(=O)NCSCC=C + hydrogen atom, [H] | 98.4

FCOCCl:

C-F: fluorine atom, [F] + [CH2]OCCl | 116.3
C-O: [CH2]F + [O]CCl | 92.8
C-O: [O]CF + [CH2]Cl | 83.3
C-Cl: [CH2]OCF + chlorine atom, [Cl] | 83.7
C-H: F[CH]OCCl + hydrogen atom, [H] | 100.9
C-H: FCO[CH]Cl + hydrogen atom, [H] | 98.3

O=C(O)C(NCO)OC(F)(F)F:

C-O: O=[C]C(NCO)OC(F)(F)F + hydroxyl radical, [OH] | 109.3
C-C: O=[C]O + OCN[CH]OC(F)(F)F | 82.8
C-N: O=C(O)[CH]OC(F)(F)F + [NH]CO | 78.9
C-N: [NH]C(OC(F)(F)F)C(=O)O + [CH2]O | 87.6
C-O: [CH2]NC(OC(F)(F)F)C(=O)O + hydroxyl radical, [OH] | 90.2
C-O: O=C(O)[CH]NCO + [O]C(F)(F)F | 77.0
C-O: [O]C(NCO)C(=O)O + F[C](F)F | 100.4
C-F: O=C(O)C(NCO)O[C](F)F + fluorine atom, [F] | 127.7
C-H: O=C(O)[C](NCO)OC(F)(F)F + hydrogen atom, [H] | 81.4
N-H: O=C(O)C([N]CO)OC(F)(F)F + hydrogen atom, [H] | 100.6
C-H: O=C(O)C(N[CH]O)OC(F)(F)F + hydrogen atom, [H] | 94.8
O-H: [O]CNC(OC(F)(F)F)C(=O)O + hydrogen atom, [H] | 106.1

CC(=O)C1=CC(CC(=O)O)C1:

C-C: methyl radical, [CH3] + O=[C]C1=CC(CC(=O)O)C1 | 85.5
C-C: acetyl radical, C[C]=O + O=C(O)CC1C=[C]C1 | 98.6
C-C: CC(=O)C1=C[CH]C1 + [CH2]C(=O)O | 74.1
C-C: [CH2]C1C=C(C(C)=O)C1 + O=[C]O | 92.9
C-O: CC(=O)C1=CC(C[C]=O)C1 + hydroxyl radical, [OH] | 109.6
C-H: [CH2]C(=O)C1=CC(CC(=O)O)C1 + hydrogen atom, [H] | 96.2
C-H: CC(=O)C1=[C]C(CC(=O)O)C1 + hydrogen atom, [H] | 111.7
C-H: CC(=O)C1=C[C](CC(=O)O)C1 + hydrogen atom, [H] | 86.6
C-H: CC(=O)C1=CC([CH]C(=O)O)C1 + hydrogen atom, [H] | 94.3
O-H: CC(=O)C1=CC(CC([O])=O)C1 + hydrogen atom, [H] | 110.2
C-H: CC(=O)C1=CC(CC(=O)O)[CH]1 + hydrogen atom, [H] | 93.4

O=C(O)CCC(O)c1ccccc1:

C-O: O=[C]CCC(O)c1ccccc1 + hydroxyl radical, [OH] | 109.6
C-C: O=[C]O + [CH2]CC(O)c1ccccc1 | 94.2
C-C: [CH2]C(=O)O + [CH2]C(O)c1ccccc1 | 88.9
C-C: [CH2]CC(=O)O + O[CH]c1ccccc1 | 76.6
C-O: O=C(O)CC[CH]c1ccccc1 + hydroxyl radical, [OH] | 85.1
C-C: O=C(O)CC[CH]O + phenyl radical, [c]1ccccc1 | 97.5
O-H: [O]C(=O)CCC(O)c1ccccc1 + hydrogen atom, [H] | 109.7
C-H: O=C(O)[CH]CC(O)c1ccccc1 + hydrogen atom, [H] | 94.0
C-H: O=C(O)C[CH]C(O)c1ccccc1 + hydrogen atom, [H] | 99.8
C-H: O=C(O)CC[C](O)c1ccccc1 + hydrogen atom, [H] | 81.5
O-H: [O]C(CCC(=O)O)c1ccccc1 + hydrogen atom, [H] | 106.1
C-H: O=C(O)CCC(O)c1[c]cccc1 + hydrogen atom, [H] | 112.1
C-H: O=C(O)CCC(O)c1c[c]ccc1 + hydrogen atom, [H] | 112.6
C-H: O=C(O)CCC(O)c1cc[c]cc1 + hydrogen atom, [H] | 112.9